Conformers (computed, gas phase, atoms numbered as in the SMILES, hydrogens last, from a machine-learned potential, ±0.004 eV):

FC(F)/C(=C/c1ccc(C(F)(F)F)cc1)C1CC1

{"conformer": "1", "shape": "F1-C2-C4-C5 -115°; C4-C5-C6-C7 -145°; C8-C9-C10-F11 72°; C2-C4-C16-C17 -138°", "delta_e_ev": 0.000}
{"conformer": "2", "shape": "F1-C2-C4-C5 -2°; C4-C5-C6-C7 146°; C8-C9-C10-F11 91°; C2-C4-C16-C17 66°", "delta_e_ev": 0.000}
{"conformer": "3", "shape": "F1-C2-C4-C5 3°; C4-C5-C6-C7 39°; C8-C9-C10-F11 121°; C2-C4-C16-C17 -136°", "delta_e_ev": 0.001}
{"conformer": "4", "shape": "F1-C2-C4-C5 -14°; C4-C5-C6-C7 -37°; C8-C9-C10-F11 -97°; C2-C4-C16-C17 65°", "delta_e_ev": 0.033}

FC(F)/C(=C\c1ccc(C(F)(F)F)cc1)C1CC1

{"conformer": "1", "shape": "F1-C2-C4-C5 -104°; C4-C5-C6-C7 -138°; C8-C9-C10-F11 -66°; C2-C4-C16-C17 -157°", "delta_e_ev": 0.000}
{"conformer": "2", "shape": "F1-C2-C4-C5 -141°; C4-C5-C6-C7 -45°; C8-C9-C10-F11 -97°; C2-C4-C16-C17 -92°", "delta_e_ev": 0.028}
{"conformer": "3", "shape": "F1-C2-C4-C5 -104°; C4-C5-C6-C7 -137°; C8-C9-C10-F11 -22°; C2-C4-C16-C17 52°", "delta_e_ev": 0.048}
{"conformer": "4", "shape": "F1-C2-C4-C5 33°; C4-C5-C6-C7 42°; C8-C9-C10-F11 164°; C2-C4-C16-C17 81°", "delta_e_ev": 0.139}

CC(C)CC(=O)Oc1ccccc1

{"conformer": "1", "shape": "C1-C2-C4-C5 -67°; C2-C4-C5-O6 -20°; C4-C5-O7-C8 178°; C5-O7-C8-C9 -118°", "delta_e_ev": 0.000}
{"conformer": "2", "shape": "C1-C2-C4-C5 -178°; C2-C4-C5-O6 121°; C4-C5-O7-C8 178°; C5-O7-C8-C9 -57°", "delta_e_ev": 0.012}
{"conformer": "3", "shape": "C1-C2-C4-C5 174°; C2-C4-C5-O6 -59°; C4-C5-O7-C8 -178°; C5-O7-C8-C9 58°", "delta_e_ev": 0.012}
{"conformer": "4", "shape": "C1-C2-C4-C5 59°; C2-C4-C5-O6 -109°; C4-C5-O7-C8 -176°; C5-O7-C8-C9 69°", "delta_e_ev": 0.013}
{"conformer": "5", "shape": "C1-C2-C4-C5 69°; C2-C4-C5-O6 -76°; C4-C5-O7-C8 -176°; C5-O7-C8-C9 -62°", "delta_e_ev": 0.041}

CC/C(=N/O)C(=O)OC

{"conformer": "1", "shape": "C1-C2-C3-N4 121°; C3-N4-O5-H15 -178°; C2-C3-C6-O7 -67°; C3-C6-O8-C9 180°", "delta_e_ev": 0.000}
{"conformer": "2", "shape": "C1-C2-C3-N4 0°; C3-N4-O5-H15 178°; C2-C3-C6-O7 72°; C3-C6-O8-C9 -179°", "delta_e_ev": 0.010}
{"conformer": "3", "shape": "C1-C2-C3-N4 114°; C3-N4-O5-H15 180°; C2-C3-C6-O7 82°; C3-C6-O8-C9 -180°", "delta_e_ev": 0.013}

CC/C(=N\O)C(=O)OC

{"conformer": "1", "shape": "C1-C2-C3-N4 -88°; C3-N4-O5-H15 -179°; C2-C3-C6-O7 -2°; C3-C6-O8-C9 180°", "delta_e_ev": 0.000}
{"conformer": "2", "shape": "C1-C2-C3-N4 -87°; C3-N4-O5-H15 -179°; C2-C3-C6-O7 173°; C3-C6-O8-C9 -179°", "delta_e_ev": 0.073}
{"conformer": "3", "shape": "C1-C2-C3-N4 90°; C3-N4-O5-H15 178°; C2-C3-C6-O7 -38°; C3-C6-O8-C9 -15°", "delta_e_ev": 0.343}

CC[C@H]1CCN(S)C(=O)C1

{"conformer": "1", "shape": "C1-C2-C3-C4 177°; C5-N6-S7-H21 -165°", "delta_e_ev": 0.000}
{"conformer": "2", "shape": "C1-C2-C3-C4 65°; C5-N6-S7-H21 -163°", "delta_e_ev": 0.002}
{"conformer": "3", "shape": "C1-C2-C3-C4 59°; C5-N6-S7-H21 165°", "delta_e_ev": 0.024}
{"conformer": "4", "shape": "C1-C2-C3-C4 -59°; C5-N6-S7-H21 -163°", "delta_e_ev": 0.040}
{"conformer": "5", "shape": "C1-C2-C3-C4 62°; C5-N6-S7-H21 92°", "delta_e_ev": 0.091}